Conformers, calculated (gas phase, atoms numbered as in the SMILES, hydrogens last, from a machine-learned potential, ±0.1 kcal/mol)

**CN(/C=C\C1CC1)CC#N**

conformer: shape, ΔE (kcal/mol)
1: C1-N2-C3-C4 163°; C3-C4-C5-C6 -165°; C1-N2-C8-C9 62°, 0.00
2: C1-N2-C3-C4 -151°; C3-C4-C5-C6 -89°; C1-N2-C8-C9 65°, 0.97
3: C1-N2-C3-C4 -156°; C3-C4-C5-C6 -80°; C1-N2-C8-C9 68°, 1.01
4: C1-N2-C3-C4 20°; C3-C4-C5-C6 152°; C1-N2-C8-C9 64°, 1.99
5: C1-N2-C3-C4 -25°; C3-C4-C5-C6 158°; C1-N2-C8-C9 -64°, 2.14

**Cc1cc(CCO)nc(/C=N/c2cccnn2)n1**

1: C3-C4-C5-C6 156°; C4-C5-C6-O7 69°; C5-C6-O7-H27 -63°; N8-C9-C10-N11 -5°; C10-N11-C12-C13 148°; hydrogen bond O7-H···N8 2.06 Å, 0.00
2: C3-C4-C5-C6 -150°; C4-C5-C6-O7 -70°; C5-C6-O7-H27 60°; N8-C9-C10-N11 4°; C10-N11-C12-C13 152°; hydrogen bond O7-H···N8 2.05 Å, 0.03
3: C3-C4-C5-C6 146°; C4-C5-C6-O7 71°; C5-C6-O7-H27 -57°; N8-C9-C10-N11 177°; C10-N11-C12-C13 149°; hydrogen bond O7-H···N8 2.07 Å, 2.05
4: C3-C4-C5-C6 -108°; C4-C5-C6-O7 66°; C5-C6-O7-H27 -170°; N8-C9-C10-N11 177°; C10-N11-C12-C13 147°, 3.35

**Cc1cc(CCO)nc(/C=N\c2cccnn2)n1**

1: C3-C4-C5-C6 -140°; C4-C5-C6-O7 -71°; C5-C6-O7-H27 54°; N8-C9-C10-N11 -37°; C10-N11-C12-C13 132°; hydrogen bond O7-H···N8 2.06 Å, 0.00
2: C3-C4-C5-C6 158°; C4-C5-C6-O7 69°; C5-C6-O7-H27 -62°; N8-C9-C10-N11 150°; C10-N11-C12-C13 125°; hydrogen bond O7-H···N8 2.08 Å, 1.58
3: C3-C4-C5-C6 147°; C4-C5-C6-O7 71°; C5-C6-O7-H27 -59°; N8-C9-C10-N11 149°; C10-N11-C12-C13 127°; hydrogen bond O7-H···N8 2.08 Å, 1.92
4: C3-C4-C5-C6 -146°; C4-C5-C6-O7 -72°; C5-C6-O7-H27 56°; N8-C9-C10-N11 149°; C10-N11-C12-C13 127°; hydrogen bond O7-H···N8 2.07 Å, 2.02

**O=C(/C=C\CCO)OCCl**

1: O1-C2-C3-C4 8°; C3-C4-C5-C6 -85°; C4-C5-C6-O7 179°; C5-C6-O7-H17 -70°; O1-C2-O8-C9 3°, 0.00
2: O1-C2-C3-C4 -15°; C3-C4-C5-C6 94°; C4-C5-C6-O7 -59°; C5-C6-O7-H17 -37°; O1-C2-O8-C9 -1°; hydrogen bond O7-H···O1 2.03 Å, 0.06
3: O1-C2-C3-C4 -10°; C3-C4-C5-C6 95°; C4-C5-C6-O7 60°; C5-C6-O7-H17 -177°; O1-C2-O8-C9 0°, 1.73
4: O1-C2-C3-C4 8°; C3-C4-C5-C6 -85°; C4-C5-C6-O7 -179°; C5-C6-O7-H17 -69°; O1-C2-O8-C9 0°, 1.73
5: O1-C2-C3-C4 -8°; C3-C4-C5-C6 90°; C4-C5-C6-O7 61°; C5-C6-O7-H17 -175°; O1-C2-O8-C9 -1°, 1.74

**CC(=O)C[C@@H]1C=C1C#N**

1: C1-C2-C4-C5 -175°; C2-C4-C5-C6 -83°, 0.00
2: C1-C2-C4-C5 -179°; C2-C4-C5-C6 -87°, 0.03
3: C1-C2-C4-C5 -170°; C2-C4-C5-C6 151°, 0.57
4: C1-C2-C4-C5 -180°; C2-C4-C5-C6 149°, 0.60

**S=C(Br)CCc1ccccc1**

1: S1-C2-C4-C5 110°; C2-C4-C5-C6 -58°; C4-C5-C6-C7 103°, 0.00
2: S1-C2-C4-C5 104°; C2-C4-C5-C6 179°; C4-C5-C6-C7 -87°, 0.37
3: S1-C2-C4-C5 76°; C2-C4-C5-C6 62°; C4-C5-C6-C7 -100°, 1.03